## Computed reaction enthalpies from bond strengths (isolated molecules, 298.15 K, bond dissociation enthalpies in kJ/mol, ±2 kJ/mol)

CC(C)(C[N+](=O)[O-])c1ccccc1 + S -> CC(C)(S)C[N+](=O)[O-] + c1ccccc1: ΔH 17 kJ/mol
  broken: C-C in CC(C)(C[N+](=O)[O-])c1ccccc1 404, S-H in S 380
  formed: C-S in CC(C)(S)C[N+](=O)[O-] 296, C-H in c1ccccc1 471

O=C(O)COC(=O)NC[N+](=O)[O-] + C -> C[N+](=O)[O-] + CNC(=O)OCC(=O)O: ΔH 24 kJ/mol
  broken: N-C in O=C(O)COC(=O)NC[N+](=O)[O-] 234, C-H in C 438
  formed: N-C in C[N+](=O)[O-] 253, C-H in CNC(=O)OCC(=O)O 395